**Isomers of C15H23BrO4 (computed, gas phase, 298.15 K, machine-learned potential, ±0.3 kcal/mol)**

{"isomer": "CC(=O)[C@@H]1CC[C@H](C(=O)O[C@H]2CCO[C@](C)(Br)C2)CC1", "relative_enthalpy_kcal_per_mol": 0.0}
{"isomer": "CC(=O)[C@@H]1CC[C@@H](C(=O)O[C@H]2CCO[C@@](C)(Br)C2)CC1", "relative_enthalpy_kcal_per_mol": 1.3}
{"isomer": "CC(=O)[C@@H]1CC[C@H](C(=O)O[C@H]2CCO[C@@](C)(Br)C2)CC1", "relative_enthalpy_kcal_per_mol": 1.3}
{"isomer": "CC(=O)[C@@H]1CC[C@@H](C(=O)O[C@H]2CCO[C@](C)(Br)C2)CC1", "relative_enthalpy_kcal_per_mol": 5.1}